Reaction enthalpies from bond strengths, computed (gas phase, 298.15 K, bond dissociation enthalpies in kcal/mol, ±0.5 kcal/mol)

C#CCCC(O)=CC + CCl -> C#CC + CC=C(O)CCCl: ΔH -2.1 kcal/mol
  broken: C-C in C#CCCC(O)=CC 125.9, C-Cl in CCl 83.6
  formed: C-C in C#CC 126.2, C-Cl in CC=C(O)CCCl 85.4